# Calculated isomers (gas phase, 298.15 K)

## C12H18O (±0.6 kcal/mol)

isomer: relative enthalpy (kcal/mol)
C[C@@H](CO)CCCc1ccccc1: 0.0
COCCCCc1ccc(C)cc1: 8.0
C=CC[C@@H](C=C)C[C@H](C=C)C(C)=O: 42.0

## C10H13F3N2O2S (±0.8 kcal/mol)

CN(C)c1cccc(S(=O)(=O)NCC(F)(F)F)c1: 0.0
CN(C)CNS(=O)(=O)c1cccc(C(F)(F)F)c1: 1.2
CCc1c(C(F)(F)F)csc1C(=O)NOCNC: 24.1
CS[C@@H]1CO[C@@H](Cc2cnon2)C[C@H]1C(F)(F)F: 38.8

## C10H9NO2 (±0.6 kcal/mol)

CC(=O)OCc1ccc(C#N)cc1: 0.0
C=C(/C=C/C(=O)O)c1ccncc1: 14.7
C=C(/C=C/c1ccncc1)C(=O)O: 14.9
C=C[C@@H](N=C=O)Oc1ccccc1: 25.3
N#Cc1ccc([C@@H]2O[C@H]2CO)cc1: 35.5
CO[C@@H]1O[C@H]1c1ccc(C#N)cc1: 42.1
C=C[C@@H](OC#N)Oc1ccccc1: 48.3
C=CC(=C)c1ccc([N+](=O)[O-])cc1: 86.4

## C6H6ClN3O3S (±0.2 kcal/mol)

CC(=O)[C@@H]1OC[C@@]1(Cl)Oc1nnns1: 0.0
CC(=O)[C@@H]1OC[C@]1(Cl)Oc1nnns1: 0.7

## C8H12O2S (±0.2 kcal/mol)

C=C[C@@H](C=O)S/C=C/COC: 0.0
C=C[C@@H](C=O)S/C=C\COC: 0.1

## C9H7ClN2O4 (±0.3 kcal/mol)

O=C(Cc1ccc([N+](=O)[O-])cc1)O/N=C\Cl: 0.0
O=C(Cc1ccc([N+](=O)[O-])cc1)O/N=C/Cl: 2.0